# Geometry and vibrations of O=C(NCS)c1cccc(CO)c1, C9H11NO2S, computed (isolated molecules, Å, at the energy minimum)

Harmonic vibrations (cm^-1): 34, 37, 52, 88, 109, 159, 176, 257, 277, 314, 330, 337, 396, 420, 432, 479, 507, 520, 620, 672, 692, 706, 747, 773, 824, 839, 905, 933, 950, 988, 1008, 1016, 1048, 1061, 1072, 1114, 1153, 1183, 1205, 1230, 1278, 1312, 1320, 1344, 1347, 1378, 1421, 1463, 1468, 1512, 1516, 1548, 1639, 1654, 1730, 2705, 3031, 3096, 3103, 3170, 3175, 3182, 3198, 3215, 3639, 3833
Zero-point energy: 496.1 kJ/mol
Entropy at 298.15 K (vibrations below 60 cm^-1 counted as 60): 479.5 J/(mol K)
Rotational constants (GHz): 1.244, 0.342, 0.287

24
O=C(NCS)c1cccc(CO)c1
O -1.548 -2.123 -1.202
C -1.197 -0.998 -0.885
N -1.915 0.105 -1.250
C -3.184 -0.075 -1.900
S -4.534 -0.626 -0.810
C 0.045 -0.749 -0.093
C 0.577 -1.824 0.622
C 1.727 -1.650 1.377
C 2.356 -0.407 1.414
C 1.847 0.665 0.689
C 2.534 2.005 0.692
O 1.641 3.079 0.951
C 0.686 0.486 -0.063
H -1.774 0.950 -0.724
H -3.063 -0.801 -2.696
H -3.507 0.872 -2.321
H -4.024 -1.848 -0.614
H 0.074 -2.778 0.570
H 2.133 -2.478 1.940
H 3.252 -0.273 2.006
H 2.953 2.215 -0.291
H 3.358 1.995 1.410
H 1.250 2.934 1.815
H 0.311 1.322 -0.638